Computed electron affinities of radicals (gas phase, 298.15 K, from a machine-learned potential, ±0.5 kcal/mol)

radical: anion | electron affinity (kcal/mol)
- FC(F)(F)C1CN([S])CCO1: FC(F)(F)C1CN([S-])CCO1 | 41.1
- [NH]c1cccnc1: [NH-]c1cccnc1 | 43.1
- CC(=O)[C](S)NC(=O)c1ccccc1: CC(=O)[C-](S)NC(=O)c1ccccc1 | 49.3
- [O]Cc1cccc(O)n1: [O-]Cc1cccc(O)n1 | 51.6
- N#C[CH]NS(=O)(=O)CCl: N#C[CH-]NS(=O)(=O)CCl | 53.7
- [CH2]C(=O)C(S)NC(=O)c1ccccc1: [CH2-]C(=O)C(S)NC(=O)c1ccccc1 | 59.9
- N#CCNS(=O)(=O)[CH]Cl: N#CCNS(=O)(=O)[CH-]Cl | 63.5
- CC(=O)C([S])NC(=O)c1ccccc1: CC(=O)C([S-])NC(=O)c1ccccc1 | 67.9
- [O]c1cccc(CO)n1: [O-]c1cccc(CO)n1 | 68.4
- CC(=O)C(S)[N]C(=O)c1ccccc1: CC(=O)C(S)[N-]C(=O)c1ccccc1 | 82.5
- N#CC[N]S(=O)(=O)CCl: N#CC[N-]S(=O)(=O)CCl | 91.7